**Reaction enthalpies from bond strengths, calculated (isolated molecules, 298.15 K, bond dissociation enthalpies in kcal/mol, ±0.5 kcal/mol)**

c1coc(C2CC2)c1 + S -> SC1CC1 + c1ccoc1; broken C-C in c1coc(C2CC2)c1 121.2, S-H in S 90.9; formed C-S in SC1CC1 83.5, C-H in c1ccoc1 119.9; ΔH 212.1 - 203.4 = 8.7 kcal/mol

C#CC1CCC(C(C)=O)CC1 + ClCl -> C#CC1CCC(C(C)=O)CC1Cl + Cl; broken C-H in C#CC1CCC(C(C)=O)CC1 99.9, Cl-Cl in ClCl 57.8; formed C-Cl in C#CC1CCC(C(C)=O)CC1Cl 85.2, H-Cl in Cl 103.0; ΔH 157.7 - 188.2 = -30.5 kcal/mol

C#CC1CCC(F)CC1 + C -> CC1CCC(F)CC1 + C#C; broken C-C in C#CC1CCC(F)CC1 124.8, C-H in C 104.7; formed C-C in CC1CCC(F)CC1 89.5, C-H in C#C 133.2; ΔH 229.5 - 222.7 = 6.8 kcal/mol